One bond to hydrogen stretched or pressed, computed positions (Å) and forces (eV/Å, ±0.009). Atoms in the order of the SMILES, hydrogens last

molecule,bond,relaxed length (Å),length (Å),"force on H, away from its neighbour (eV/Å)",energy above the relaxed shape (eV)
O=C(O)[C@@H](NCCl)C(F)(F)F,C4–H13,1.089,1.002,3.719,0.148
C=C[C@@H]1COC(=O)[C@H]1CC,C4–H15,1.093,0.961,6.270,0.360
CSCN(C)/C=C\N,C1–H10,1.087,1.414,-4.530,1.001
C#CCc1ccc(C(C)=O)s1,C5–H15,1.078,0.993,3.976,0.158
CN(COc1ccccc1)C(=O)C[C@@H]1CO1,C6–H22,1.081,0.951,6.686,0.380
Cc1ccc(COC(=N)CF)cc1,C4–H18,1.081,0.994,3.932,0.157
P/C=C\Br,C2–H7,1.084,1.193,-2.727,0.164
N#Cc1ccc(CC(=O)NCCF)cc1,C4–H16,1.080,1.403,-4.823,1.052

## O=C(O)[C@@H](NCCl)C(F)(F)F

Positions:
O1 -1.881 0.203 -1.657
C2 -1.320 -0.150 -0.660
O3 -1.938 -0.640 0.427
C4 0.197 -0.129 -0.470
N5 0.649 0.224 0.852
C6 0.821 1.599 1.106
Cl7 -0.709 2.602 0.980
C8 0.786 -1.489 -0.837
F9 0.500 -2.408 0.088
F10 0.307 -1.920 -2.003
F11 2.109 -1.413 -0.941
H12 -2.886 -0.618 0.245
H13 0.557 0.525 -1.139
H14 0.104 -0.240 1.565
H15 1.178 1.753 2.116
H16 1.497 2.043 0.385

Forces:
O1 0.012 0.016 -0.018
C2 -0.020 -0.066 0.087
O3 -0.004 0.009 -0.012
C4 -1.270 -2.328 2.306
N5 -0.027 -0.044 0.097
C6 0.002 -0.001 0.011
Cl7 -0.009 -0.001 -0.004
C8 -0.062 -0.067 0.055
F9 0.009 0.006 -0.020
F10 -0.001 0.004 0.002
F11 0.011 0.016 0.000
H12 -0.012 -0.002 -0.001
H13 1.341 2.441 -2.465
H14 0.022 0.011 -0.014
H15 -0.003 -0.002 -0.017
H16 0.008 0.010 -0.007

## C=C[C@@H]1COC(=O)[C@H]1CC

Positions:
C1 -2.717 0.151 -0.882
C2 -1.522 -0.356 -1.180
C3 -0.225 0.255 -0.774
C4 0.703 0.570 -1.947
O5 2.028 0.603 -1.394
C6 2.060 -0.109 -0.238
O7 3.060 -0.243 0.404
C8 0.677 -0.663 0.053
C9 0.384 -0.803 1.540
C10 0.365 0.518 2.297
H11 -3.630 -0.334 -1.196
H12 -2.810 1.067 -0.313
H13 -1.458 -1.278 -1.752
H14 -0.410 1.175 -0.219
H15 0.664 -0.120 -2.615
H16 0.511 1.532 -2.410
H17 0.660 -1.659 -0.407
H18 -0.573 -1.315 1.657
H19 1.151 -1.451 1.963
H20 -0.466 1.151 1.990
H21 1.293 1.068 2.147
H22 0.258 0.336 3.365

Forces:
C1 -0.037 -0.003 -0.010
C2 0.009 -0.016 -0.032
C3 0.015 0.091 0.076
C4 0.121 4.355 4.108
O5 0.105 -0.009 0.097
C6 0.023 0.048 -0.018
O7 -0.011 -0.010 -0.003
C8 -0.009 -0.009 -0.004
C9 0.005 -0.001 -0.017
C10 -0.019 -0.007 0.020
H11 0.021 0.005 0.007
H12 0.005 -0.002 0.003
H13 -0.011 -0.003 0.009
H14 -0.014 -0.002 0.020
H15 -0.217 -4.513 -4.347
H16 -0.009 0.079 0.090
H17 0.005 -0.011 0.005
H18 0.000 0.003 0.006
H19 -0.001 -0.006 0.006
H20 0.007 0.001 -0.009
H21 0.010 0.003 -0.006
H22 0.000 0.006 0.000

## CSCN(C)/C=C\N

Positions:
C1 -1.677 -0.326 -1.996
S2 0.084 -0.132 -2.340
C3 0.631 0.791 -0.858
N4 1.012 0.032 0.313
C5 2.161 -0.828 0.082
C6 -0.064 -0.655 0.941
C7 -0.908 -0.004 1.750
N8 -0.832 1.367 1.992
H9 -1.858 -1.066 -1.223
H10 -2.282 -0.745 -3.203
H11 -2.108 0.628 -1.697
H12 -0.172 1.479 -0.594
H13 1.494 1.366 -1.190
H14 2.483 -1.254 1.030
H15 1.934 -1.643 -0.616
H16 2.978 -0.237 -0.330
H17 -0.194 -1.712 0.741
H18 -1.745 -0.522 2.194
H19 0.100 1.723 1.825
H20 -1.176 1.640 2.897

Forces:
C1 -1.472 -1.066 -3.235
S2 -0.111 -0.095 -0.181
C3 -0.059 -0.023 0.060
N4 0.011 -0.025 -0.004
C5 0.006 -0.008 0.029
C6 0.000 0.040 -0.025
C7 0.004 0.012 -0.013
N8 0.014 -0.013 0.002
H9 -0.126 -0.138 -0.247
H10 1.898 1.336 3.890
H11 -0.128 -0.046 -0.251
H12 -0.012 0.027 0.010
H13 0.007 0.009 -0.027
H14 -0.007 0.012 -0.018
H15 0.000 0.001 -0.006
H16 -0.005 0.001 0.001
H17 0.005 -0.021 0.003
H18 -0.011 -0.007 0.006
H19 -0.012 -0.001 0.002
H20 -0.004 0.007 0.002

## C#CCc1ccc(C(C)=O)s1

Positions:
C1 -4.307 -0.074 1.225
C2 -3.408 0.654 0.888
C3 -2.314 1.530 0.480
C4 -1.038 0.779 0.209
C5 -0.804 -0.565 0.324
C6 0.527 -0.910 -0.017
C7 1.280 0.176 -0.385
C8 2.686 0.236 -0.808
C9 3.446 -1.065 -0.867
O10 3.202 1.298 -1.100
S11 0.359 1.628 -0.315
H12 -5.108 -0.703 1.524
H13 -2.613 2.079 -0.415
H14 -2.144 2.274 1.260
H15 -1.502 -1.208 0.615
H16 0.914 -1.918 0.007
H17 3.441 -1.554 0.106
H18 2.976 -1.740 -1.582
H19 4.467 -0.862 -1.173

Forces:
C1 0.004 0.007 0.001
C2 -0.013 -0.026 0.009
C3 0.003 0.016 -0.021
C4 0.079 0.040 -0.026
C5 2.693 2.507 -1.122
C6 0.004 0.040 -0.012
C7 -0.001 -0.030 -0.002
C8 -0.007 -0.030 0.019
C9 0.000 0.009 -0.010
O10 0.023 0.030 -0.012
S11 -0.013 0.027 0.002
H12 0.010 -0.001 -0.004
H13 0.000 -0.002 0.016
H14 0.002 -0.001 -0.004
H15 -2.782 -2.592 1.164
H16 0.001 0.006 -0.001
H17 -0.001 0.004 0.002
H18 -0.001 -0.010 -0.001
H19 -0.001 0.003 0.003

## CN(COc1ccccc1)C(=O)C[C@@H]1CO1

Positions:
C1 -0.151 1.084 1.721
N2 -0.293 1.032 0.273
C3 0.764 1.641 -0.494
O4 2.026 1.111 -0.141
C5 2.282 -0.198 -0.455
C6 1.521 -0.955 -1.339
C7 1.899 -2.273 -1.598
C8 3.012 -2.832 -0.987
C9 3.763 -2.061 -0.102
C10 3.401 -0.750 0.166
C11 -1.322 0.414 -0.364
O12 -1.454 0.438 -1.582
C13 -2.332 -0.323 0.494
C14 -3.523 0.532 0.850
C15 -3.984 1.633 0.011
O16 -3.260 1.886 1.228
H17 -1.108 1.285 2.189
H18 0.282 0.165 2.117
H19 0.525 1.902 1.960
H20 0.844 2.698 -0.249
H21 0.536 1.515 -1.548
H22 0.752 -0.596 -1.768
H23 1.307 -2.859 -2.287
H24 3.293 -3.855 -1.193
H25 4.633 -2.483 0.382
H26 3.972 -0.137 0.848
H27 -1.881 -0.719 1.403
H28 -2.679 -1.162 -0.105
H29 -4.255 0.040 1.481
H30 -5.026 1.918 0.042
H31 -3.442 1.862 -0.897

Forces:
C1 0.012 0.031 -0.019
N2 0.045 0.020 0.033
C3 -0.023 -0.003 -0.025
O4 0.004 -0.002 0.010
C5 0.102 -0.086 0.042
C6 5.222 -2.429 2.923
C7 0.076 -0.012 0.060
C8 -0.001 -0.028 -0.002
C9 -0.016 0.004 -0.020
C10 0.003 0.011 0.002
C11 -0.010 -0.018 -0.091
O12 0.009 -0.009 0.049
C13 0.019 0.012 0.019
C14 -0.002 -0.002 0.002
C15 0.025 -0.003 -0.002
O16 -0.006 -0.008 -0.004
H17 -0.017 0.004 0.008
H18 0.007 -0.015 0.009
H19 -0.009 -0.013 0.003
H20 -0.002 -0.006 0.002
H21 0.000 -0.018 -0.001
H22 -5.409 2.537 -3.001
H23 -0.004 0.012 0.003
H24 0.001 0.011 0.000
H25 0.002 0.004 0.001
H26 0.008 0.008 0.012
H27 -0.011 0.007 -0.012
H28 -0.005 -0.018 -0.010
H29 -0.002 0.006 -0.002
H30 -0.007 0.006 0.003
H31 -0.009 -0.001 0.010

## Cc1ccc(COC(=N)CF)cc1

Positions:
C1 -1.011 0.777 3.896
C2 -0.962 0.337 2.460
C3 -0.114 -0.693 2.055
C4 -0.043 -1.086 0.724
C5 -0.828 -0.453 -0.238
C6 -0.758 -0.849 -1.682
O7 0.127 0.019 -2.425
C8 1.426 -0.317 -2.435
N9 1.894 -1.357 -1.891
C10 2.190 0.735 -3.192
F11 3.525 0.399 -3.245
C12 -1.683 0.572 0.161
C13 -1.749 0.962 1.493
H14 -0.834 -0.061 4.568
H15 -1.978 1.214 4.139
H16 -0.247 1.528 4.096
H17 0.499 -1.196 2.794
H18 0.574 -1.813 0.444
H19 -1.722 -0.715 -2.165
H20 -0.422 -1.876 -1.799
H21 2.896 -1.394 -2.052
H22 1.809 0.815 -4.209
H23 2.090 1.696 -2.691
H24 -2.306 1.064 -0.574
H25 -2.425 1.755 1.787

Forces:
C1 0.004 -0.020 -0.006
C2 -0.015 0.015 0.009
C3 -0.025 0.031 0.031
C4 -2.352 2.776 1.019
C5 -0.052 0.073 0.062
C6 0.013 -0.008 -0.009
O7 0.030 -0.015 -0.001
C8 -0.030 0.014 0.002
N9 -0.007 -0.003 0.010
C10 0.015 -0.029 -0.030
F11 -0.002 0.003 0.001
C12 -0.006 0.006 -0.008
C13 0.003 0.005 0.002
H14 -0.002 0.006 0.001
H15 -0.003 0.002 0.004
H16 0.003 0.006 0.000
H17 -0.009 0.005 -0.018
H18 2.445 -2.880 -1.089
H19 -0.008 -0.005 0.002
H20 0.002 -0.003 -0.003
H21 -0.006 0.005 0.006
H22 -0.001 0.003 0.011
H23 -0.006 0.021 0.013
H24 -0.005 0.003 -0.003
H25 0.012 -0.013 -0.003

## P/C=C\Br

Positions:
P1 -0.903 0.526 1.189
C2 0.531 0.263 0.108
C3 0.494 -0.059 -1.183
Br4 -1.114 -0.425 -2.094
H5 -1.587 -0.673 0.903
H6 -0.293 0.037 2.364
H7 1.607 0.495 0.567
H8 1.364 -0.143 -1.813

Forces:
P1 0.066 0.029 0.031
C2 2.278 0.479 0.996
C3 0.143 0.033 0.049
Br4 -0.014 0.001 0.015
H5 0.003 -0.013 -0.004
H6 -0.013 0.001 -0.005
H7 -2.452 -0.524 -1.072
H8 -0.009 -0.004 -0.008

## N#Cc1ccc(CC(=O)NCCF)cc1

Positions:
N1 4.925 -1.909 2.224
C2 4.068 -1.280 1.765
C3 3.005 -0.500 1.197
C4 2.973 -0.267 -0.177
C5 1.943 0.490 -0.718
C6 0.945 1.024 0.095
C7 -0.180 1.835 -0.499
C8 -1.512 1.160 -0.227
O9 -2.062 1.241 0.859
N10 -2.030 0.452 -1.263
C11 -3.177 -0.409 -1.064
C12 -2.770 -1.783 -0.597
F13 -2.001 -2.384 -1.589
C14 0.987 0.784 1.470
C15 2.008 0.027 2.022
H16 3.978 -0.800 -0.999
H17 1.921 0.672 -1.784
H18 -0.018 1.971 -1.568
H19 -0.223 2.817 -0.030
H20 -1.450 0.287 -2.066
H21 -3.730 -0.484 -1.998
H22 -3.813 0.052 -0.311
H23 -2.162 -1.727 0.304
H24 -3.640 -2.416 -0.422
H25 0.204 1.182 2.101
H26 2.042 -0.160 3.085

Forces:
N1 -0.011 0.007 -0.004
C2 -0.010 0.002 0.014
C3 0.331 -0.196 -0.108
C4 2.956 -1.562 -2.491
C5 0.214 -0.083 -0.277
C6 0.027 -0.031 0.064
C7 0.005 -0.003 0.009
C8 -0.023 0.002 0.018
O9 0.016 -0.006 -0.028
N10 0.010 -0.004 0.011
C11 -0.004 0.005 0.001
C12 0.007 -0.041 -0.021
F13 -0.003 0.009 0.004
C14 -0.026 -0.001 0.060
C15 -0.060 0.062 -0.101
H16 -3.443 1.820 2.846
H17 -0.018 0.004 0.015
H18 0.005 0.003 -0.016
H19 0.002 -0.004 -0.003
H20 -0.006 -0.001 0.005
H21 0.001 -0.001 -0.006
H22 -0.001 0.008 0.004
H23 -0.004 0.008 0.011
H24 0.002 0.017 0.000
H25 0.016 -0.002 -0.016
H26 0.013 -0.011 0.009